Bond dissociation enthalpies (computed, isolated molecules, 298.15 K, machine-learned potential, ±1.9 kJ/mol)

**O=C1NC(c2cccs2)C1OC(F)(F)F**

bond: radicals formed | bond dissociation enthalpy (kJ/mol)
C-C: O=C1N[CH]C1OC(F)(F)F + [c]1cccs1 | 453
C-O: O=C1[CH]C(c2cccs2)N1 + [O]C(F)(F)F | 404
C-O: [O]C1C(=O)NC1c1cccs1 + F[C](F)F | 409
C-F: O=C1NC(c2cccs2)C1O[C](F)F + [F] | 536
N-H: O=C1[N]C(c2cccs2)C1OC(F)(F)F + [H] | 462
C-H: O=C1N[C](c2cccs2)C1OC(F)(F)F + [H] | 362
C-H: O=C1NC(c2[c]ccs2)C1OC(F)(F)F + [H] | 486
C-H: O=C1NC(c2c[c]cs2)C1OC(F)(F)F + [H] | 484
C-H: O=C1NC(c2cc[c]s2)C1OC(F)(F)F + [H] | 493
C-H: O=C1NC(c2cccs2)[C]1OC(F)(F)F + [H] | 417

**O=C1NC(c2cccs2)C1c1ccc(F)cc1**

C-C: O=C1N[CH]C1c1ccc(F)cc1 + [c]1cccs1 | 453
C-C: O=C1[CH]C(c2cccs2)N1 + Fc1cc[c]cc1 | 441
C-F: O=C1NC(c2cccs2)C1c1cc[c]cc1 + [F] | 530
N-H: O=C1[N]C(c2cccs2)C1c1ccc(F)cc1 + [H] | 458
C-H: O=C1N[C](c2cccs2)C1c1ccc(F)cc1 + [H] | 353
C-H: O=C1NC(c2[c]ccs2)C1c1ccc(F)cc1 + [H] | 483
C-H: O=C1NC(c2c[c]cs2)C1c1ccc(F)cc1 + [H] | 484
C-H: O=C1NC(c2cc[c]s2)C1c1ccc(F)cc1 + [H] | 493
C-H: O=C1NC(c2cccs2)[C]1c1ccc(F)cc1 + [H] | 361
C-H: O=C1NC(c2cccs2)C1c1[c]cc(F)cc1 + [H] | 472
C-H: O=C1NC(c2cccs2)C1c1c[c]c(F)cc1 + [H] | 482

**O=C1NCC1B(O)O**

C-B: O=C1[CH]CN1 + O[B]O | 450
B-O: O=C1NCC1[B]O + [OH] | 630
N-H: O=C1[N]CC1B(O)O + [H] | 456
C-H: O=C1N[CH]C1B(O)O + [H] | 414
C-H: O=C1NC[C]1B(O)O + [H] | 399
O-H: [O]B(O)C1CNC1=O + [H] | 485

**O=C1NCC1Br**

C-Br: O=C1[CH]CN1 + [Br] | 286
N-H: O=C1[N]CC1Br + [H] | 454
C-H: O=C1N[CH]C1Br + [H] | 408
C-H: O=C1NC[C]1Br + [H] | 407

**O=C1NCC1C(F)F**

C-C: O=C1[CH]CN1 + F[CH]F | 398
C-F: O=C1NCC1[CH]F + [F] | 500
N-H: O=C1[N]CC1C(F)F + [H] | 457
C-H: O=C1N[CH]C1C(F)F + [H] | 414
C-H: O=C1NC[C]1C(F)F + [H] | 428
C-H: O=C1NCC1[C](F)F + [H] | 428

**O=C1NCC1C1CO1**

C-C: O=C1[CH]CN1 + [CH]1CO1 | 408
N-H: O=C1[N]CC1C1CO1 + [H] | 454
C-H: O=C1N[CH]C1C1CO1 + [H] | 414
C-H: O=C1NC[C]1C1CO1 + [H] | 409
C-H: O=C1NCC1[C]1CO1 + [H] | 427
C-H: O=C1NCC1C1[CH]O1 + [H] | 437